Reaction energies (calculated, gas phase, 298.15 K, from a machine-learned potential, ±3 kJ/mol)

| reaction | type | reaction enthalpy (kJ/mol) |
| --- | --- | --- |
| CC(=O)NN1CCC(O)(Cl)CC1 + Cl → CC(=O)NN1CCC(O)CC1 + ClCl | reverse of the chlorination of a saturated carbon | 148.8 |
| CC(=O)NN1CCC(O)CC1Cl + Cl → CC(=O)NN1CCC(O)CC1 + ClCl | reverse of the chlorination of a saturated carbon | 141.9 |
| CC(=O)NN1CCC(=O)CC1 + [H][H] → CC(=O)NN1CCC(O)CC1 | reverse of the loss of hydrogen from the alcohol | -68.1 |
| CC(=O)NN1CC=CCC1 + O → CC(=O)NN1CCC(O)CC1 | reverse of the loss of water | -46.7 |
| CC(=O)O + NN1CCC(O)CC1 → CC(=O)NN1CCC(O)CC1 + O | reverse of the hydrolysis of the C(=O)-N bond | -16.9 |
| CC + O=CNN1CCC(O)CC1 → CC(=O)NN1CCC(O)CC1 + C | reverse of the exchange of groups with methane | -37.1 |